**Calculated reaction energies (isolated molecules, 298.15 K, ±0.5 to 1.1 kcal/mol)**

reaction,type,reaction enthalpy (kcal/mol),ΔG (kcal/mol),log10 K
CC(=O)CC(S)=NO + ClCl (chlorine) ⇌ O=C(CCl)CC(S)=NO + Cl (hydrogen chloride),chlorination of a saturated carbon,-24.5,-23.6,17.3
CC(=O)CCC(=NO)OC(C)=O + C (methane) ⇌ CC=O (acetaldehyde) + CCCC(=NO)OC(C)=O,exchange of groups with methane,10.9,8.2,-6.0
CC(=O)CCC(Cc1ccccc1)=NO + NO (hydroxylamine) ⇌ CC(CCC(Cc1ccccc1)=NO)=NO + O (water),oxime formation,-9.3,-8.7,6.4
CC(=O)CCC=NO + ClCl (chlorine) ⇌ CC(=O)CC(Cl)C=NO + Cl (hydrogen chloride),chlorination of a saturated carbon,-28.2,-27.7,20.3
CC(=O)NC(C)=NO + [H][H] (hydrogen) ⇌ CC(=O)NC(C)NO,hydrogenation of the C=N bond,-10.2,-1.7,1.3
CC(=O)NC(C[SiH3])=NO + ClCl (chlorine) ⇌ CC(=O)NC(=NO)C([SiH3])Cl + Cl (hydrogen chloride),chlorination of a saturated carbon,-20.7,-19.2,14.1
CC(=O)NCC=NO + ClCl (chlorine) ⇌ CC(=O)NC(Cl)C=NO + Cl (hydrogen chloride),chlorination of a saturated carbon,-29.3,-28.7,21.0
CC(=O)OC(C)=NO + ClCl (chlorine) ⇌ CC(=O)OC(CCl)=NO + Cl (hydrogen chloride),chlorination of a saturated carbon,-24.4,-23.7,17.4
CC(=O)OC(CCc1ccccc1)=NO + O (water) ⇌ CC(=O)O (acetic acid) + ON=C(O)CCc1ccccc1,hydrolysis of the C(=O)-O bond,-8.1,-10.4,7.6
CC(=O)OC(CS(C)(=O)=O)=NO + O (water) ⇌ CC(=O)O (acetic acid) + CS(=O)(=O)CC(O)=NO,hydrolysis of the C(=O)-O bond,-6.1,-8.4,6.1
CC(=O)OC(Cc1ccc(C(F)(F)F)cc1)=NO + O[N+](=O)[O-] (nitric acid) ⇌ CC(=O)OC(Cc1ccc(C(F)(F)F)c([N+](=O)[O-])c1)=NO + O (water),nitration of the aromatic ring with nitric acid,-21.3,-19.4,14.2
CC(=O)OCC(=NO)C(N)=O + C (methane) ⇌ CC(=NO)C(N)=O + COC(C)=O (methyl acetate),exchange of groups with methane,-0.6,-3.4,2.5